Electron affinities of radicals, computed (gas phase, 298.15 K, ±0.5 kcal/mol)

radical            anion               electron affinity (kcal/mol)
CSCOc1cccc([O])c1  CSCOc1cccc([O-])c1  54.7